**Electron affinities of radicals, calculated (gas phase, 298.15 K, ±0.02 eV)**

{"radical": "CN(C)COP([O])(=O)O", "anion": "CN(C)COP(=O)([O-])O", "electron_affinity_ev": 4.273}
{"radical": "COCOP([O])(=O)O", "anion": "COCOP(=O)([O-])O", "electron_affinity_ev": 4.484}
{"radical": "COP([O])(=O)O", "anion": "COP(=O)([O-])O", "electron_affinity_ev": 4.276}
{"radical": "N#CCCOP([O])(=O)O", "anion": "N#CCCOP(=O)([O-])O", "electron_affinity_ev": 4.807}
{"radical": "NC(=O)COP([O])(=O)O", "anion": "NC(=O)COP(=O)([O-])O", "electron_affinity_ev": 4.861}
{"radical": "[O]P(=O)(O)OCC=O", "anion": "O=CCOP(=O)([O-])O", "electron_affinity_ev": 4.669}
{"radical": "[O]P(=O)(O)OCBr", "anion": "O=P([O-])(O)OCBr", "electron_affinity_ev": 4.849}
{"radical": "[O]P(=O)(O)OCC(F)F", "anion": "O=P([O-])(O)OCC(F)F", "electron_affinity_ev": 4.740}
{"radical": "[O]P(=O)(O)OCC1CC1", "anion": "O=P([O-])(O)OCC1CC1", "electron_affinity_ev": 4.261}
{"radical": "[O]P(=O)(O)OCC1CO1", "anion": "O=P([O-])(O)OCC1CO1", "electron_affinity_ev": 4.353}
{"radical": "[O]P(=O)(O)OCCCO", "anion": "O=P([O-])(O)OCCCO", "electron_affinity_ev": 4.729}
{"radical": "[O]P(=O)(O)OC[N+](=O)[O-]", "anion": "O=[N+]([O-])COP(=O)([O-])O", "electron_affinity_ev": 4.959}